## Bond lengths and angles of C=C/C=C\C=C/c1ccc(Cl)cc1, calculated (gas phase, atoms numbered as in the SMILES, hydrogens last)

bond: length (Å)
C1=C2: 1.340
C2-C3: 1.450
C3=C4: 1.351
C4-C5: 1.449
C5=C6: 1.349
C6-C7: 1.468
C7:C8: 1.399
C8:C9: 1.387
C9:C10: 1.389
C10-Cl11: 1.731
C10:C12: 1.388
C12:C13: 1.389
C13:C7: 1.399

angle: value (degrees)
C1-C2-C3: 122.7
C2-C3-C4: 126.3
C3-C4-C5: 125.4
C4-C5-C6: 126.1
C5-C6-C7: 127.4
C6-C7-C8: 119.2
C6-C7-C13: 122.7
C8-C7-C13: 118.1
C7-C8-C9: 121.4
C8-C9-C10: 119.1
C9-C10-Cl11: 119.5
C9-C10-C12: 121.0
Cl11-C10-C12: 119.6
C10-C12-C13: 119.3